Conformers (computed, isolated molecules, atoms numbered as in the SMILES, hydrogens last, machine-learned potential, ±0.4 kJ/mol)

C1C[C@@H]2C[C@H]3CCSC[C@@H]3S[C@@H]2C1

conformer	shape	relative energy (kJ/mol)
1	differs in other angles	0.0
2	differs in other angles	11.7
3	differs in other angles	13.9

C1C[C@@H]2C[C@H]3CCSC[C@@H]3S[C@H]2C1

conformer	shape	relative energy (kJ/mol)
1	differs in other angles	0.0
2	differs in other angles	17.5
3	differs in other angles	22.6

C[C@@H]([C@@H]1CCN(C)CO1)C1(NC(=O)c2nocc2CCO)CC1

conformer	shape	relative energy (kJ/mol)
1	C1-C2-C3-C4 -71°; C1-C2-C10-N11 -76°; C2-C10-N11-C12 91°; C10-N11-C12-O13 4°; N11-C12-C14-N15 7°; C2 on C3 equatorial; C7 on N6 axial	0.0
2	C1-C2-C3-C4 64°; C1-C2-C10-N11 177°; C2-C10-N11-C12 -77°; C10-N11-C12-O13 -1°; N11-C12-C14-N15 -1°; C2 on C3 equatorial; C7 on N6 axial; hydrogen bond O21-H···O13 1.93 Å	1.9
3	C1-C2-C3-C4 57°; C1-C2-C10-N11 77°; C2-C10-N11-C12 74°; C10-N11-C12-O13 6°; N11-C12-C14-N15 6°; C2 on C3 equatorial; C7 on N6 axial; hydrogen bond O21-H···O13 1.92 Å	9.9
4	C1-C2-C3-C4 -171°; C1-C2-C10-N11 -61°; C2-C10-N11-C12 93°; C10-N11-C12-O13 11°; N11-C12-C14-N15 15°; C2 on C3 equatorial; C7 on N6 equatorial; hydrogen bond N11-H···O9 2.21 Å	13.9
5	C1-C2-C3-C4 -169°; C1-C2-C10-N11 -55°; C2-C10-N11-C12 92°; C10-N11-C12-O13 1°; N11-C12-C14-N15 -140°; C2 on C3 equatorial; C7 on N6 axial; hydrogen bond N11-H···O21 2.02 Å	19.6

C[C@@H]([C@H]1CCN(C)CO1)C1(NC(=O)c2nocc2CCO)CC1

conformer	shape	relative energy (kJ/mol)
1	C1-C2-C3-C4 -63°; C1-C2-C10-N11 78°; C2-C10-N11-C12 75°; C10-N11-C12-O13 -2°; N11-C12-C14-N15 -5°; C2 on C3 equatorial; C7 on N6 axial; hydrogen bond O21-H···O13 1.90 Å	0.0
2	C1-C2-C3-C4 63°; C1-C2-C10-N11 167°; C2-C10-N11-C12 -78°; C10-N11-C12-O13 -13°; N11-C12-C14-N15 -8°; C2 on C3 equatorial; C7 on N6 axial	14.2
3	C1-C2-C3-C4 62°; C1-C2-C10-N11 -64°; C2-C10-N11-C12 87°; C10-N11-C12-O13 4°; N11-C12-C14-N15 -4°; hydrogen bond O21-H···O13 1.92 Å	29.3
4	C1-C2-C3-C4 -179°; C1-C2-C10-N11 -72°; C2-C10-N11-C12 93°; C10-N11-C12-O13 0°; N11-C12-C14-N15 -2°; hydrogen bond O21-H···O13 1.92 Å	32.1
5	C1-C2-C3-C4 -179°; C1-C2-C10-N11 -68°; C2-C10-N11-C12 92°; C10-N11-C12-O13 0°; N11-C12-C14-N15 -3°	32.5

CS[C@@H]1C[C@@H](C#N)[C@@H](C#CNC(C)=O)[C@@H](C)[C@H]1S(C)(=O)=O

conformer	shape	relative energy (kJ/mol)
1	C1-S2-C3-C4 -124°; C10-N11-C12-C13 -1°; C15-C17-S18-C19 -147°; S2 on C3 equatorial; C6 on C5 axial; C9 on C8 equatorial; C16 on C15 axial; S18 on C17 equatorial	0.0
2	C1-S2-C3-C4 -159°; C10-N11-C12-C13 -5°; C15-C17-S18-C19 -148°; S2 on C3 axial; C6 on C5 equatorial; C9 on C8 axial; C16 on C15 equatorial; S18 on C17 axial	2.5
3	C1-S2-C3-C4 57°; C10-N11-C12-C13 1°; C15-C17-S18-C19 -151°; S2 on C3 equatorial; C6 on C5 axial; C9 on C8 equatorial; C16 on C15 axial; S18 on C17 equatorial	6.7
4	C1-S2-C3-C4 57°; C10-N11-C12-C13 0°; C15-C17-S18-C19 -151°; S2 on C3 equatorial; C6 on C5 axial; C9 on C8 equatorial; C16 on C15 axial; S18 on C17 equatorial	7.5
5	C1-S2-C3-C4 68°; C10-N11-C12-C13 0°; C15-C17-S18-C19 92°; S2 on C3 equatorial; C6 on C5 axial; C9 on C8 equatorial; C16 on C15 axial; S18 on C17 equatorial	8.2

CS[C@@H]1C[C@@H](C#N)[C@@H](C#CNC(C)=O)[C@H](C)[C@H]1S(C)(=O)=O

conformer	shape	relative energy (kJ/mol)
1	C1-S2-C3-C4 -75°; C10-N11-C12-C13 -178°; C15-C17-S18-C19 -39°; S2 on C3 axial; C6 on C5 equatorial; C9 on C8 axial; C16 on C15 axial; S18 on C17 axial	0.0
2	C1-S2-C3-C4 79°; C10-N11-C12-C13 0°; C15-C17-S18-C19 100°; S2 on C3 equatorial; C6 on C5 axial; C9 on C8 equatorial; C16 on C15 equatorial; S18 on C17 equatorial	3.3
3	C1-S2-C3-C4 -164°; C10-N11-C12-C13 -175°; C15-C17-S18-C19 84°	4.1
4	C1-S2-C3-C4 -74°; C10-N11-C12-C13 -1°; C15-C17-S18-C19 169°	7.6